Isomers, calculated (isolated molecules, 298.15 K):

**C7H9BrClF (±0.2 kcal/mol)**

isomer	relative enthalpy (kcal/mol)
F[C@]1(Br)CCC[C@@]2(Cl)C[C@H]21	0.0
F[C@]1(Br)CCC[C@]2(Cl)C[C@@H]21	0.6
F[C@]1(Br)CCC[C@]2(Cl)C[C@H]21	33.5
F[C@]1(Br)CCC[C@@]2(Cl)C[C@@H]21	33.6

**C16H18N4O3S (±1 kcal/mol)**

isomer	relative enthalpy (kcal/mol)
CC(=O)Nc1cc(C[C@H]2CNCS[C@H]2C(=O)O)cc2ncncc12	0.0
CC(=O)Nc1ccc(NC(=O)[C@H]2Cc3nnsc3[C@@H](CO)C2)cc1	17.0
O=C(Nc1ncccc1COc1nccs1)[C@H]1CC[C@@H](/C=N/O)C1	58.2
NS(=O)(=O)[C@H]1CC[C@@H](Cc2cccc(/C=C/c3cnnnc3)c2)O1	78.5
CC[C@H](CCc1cccc2nocc12)c1cnncc1S(N)(=O)=O	87.4
CN(c1nnon1)c1ccc(C(=O)[C@H]2CCOC2)c2c1CCSC2	99.2

**C6H8F3NO2 (±0.5 kcal/mol)**

isomer	relative enthalpy (kcal/mol)
CC(=O)CC(=O)NCC(F)(F)F	0.0
CC(=O)NCC(=O)CC(F)(F)F	2.5
CN(CC(F)(F)F)C(=O)CC=O	16.9
CN(CC=O)C(=O)CC(F)(F)F	17.2
O=C(CC(F)(F)F)/N=C/CCO	23.4
CC/C=N/C(=O)COC(F)(F)F	25.1
O=C(C[C@H]1CO1)NCC(F)(F)F	28.8
O=C(CCCO)/N=C/C(F)(F)F	29.4

**C4H6N2S2 (±0.4 kcal/mol)**

isomer	relative enthalpy (kcal/mol)
CSc1csc(N)n1	0.0
CSc1nc(N)cs1	0.2
CSc1c[nH]c(S)n1	4.4
NCc1nc(S)cs1	5.0
CSc1cc(S)[nH]n1	15.1
CSc1cc(S)n[nH]1	16.5
C#CCNC(=S)NS	46.8
CC#CNC(=S)NS	48.9

**C16H24N4S2 (±0.3 kcal/mol)**

isomer	relative enthalpy (kcal/mol)
CN[C@H]1CC[C@H]2CSC[C@@H]2C[C@@H]1/C=C/c1cnnnc1SC	0.0
CN[C@H]1CC[C@H]2CSC[C@@H]2C[C@H]1/C=C\c1cnnnc1SC	2.6
CN[C@H]1CC[C@H]2CSC[C@@H]2C[C@H]1/C=C/c1cnnnc1SC	2.6
CN[C@H]1CC[C@H]2CSC[C@H]2C[C@@H]1/C=C\c1cnnnc1SC	2.8

**C12H14O3 (±0.2 kcal/mol)**

isomer	relative enthalpy (kcal/mol)
COC/C=C/[C@H](C=O)Oc1ccccc1	0.0
COC/C=C\[C@H](C=O)Oc1ccccc1	1.7

**C5H11NO4S2 (±0.2 kcal/mol)**

isomer	relative enthalpy (kcal/mol)
CO[C@](C)(O[C@H]1CS1)S(N)(=O)=O	0.0
CO[C@](C)(O[C@@H]1CS1)S(N)(=O)=O	0.1

**C4H7BrS (±0.16 kcal/mol)**

isomer	relative enthalpy (kcal/mol)
CS[C@H]1C[C@@H]1Br	0.0
CS[C@H]1C[C@H]1Br	1.3